# Calculated isomers (gas phase, 298.15 K)

## C10H15FN2O6 (±0.3 kcal/mol)

isomer: relative enthalpy (kcal/mol)
COC(=O)[C@@H]1N[C@H](C(=O)O)O[C@@]2(F)CC[C@@H](NO)[C@H]12: 3.9
COC(=O)[C@@H]1N[C@@H](C(=O)O)O[C@@]2(F)CC[C@H](NO)[C@H]12: 4.9
COC(=O)[C@@H]1N[C@@H](C(=O)O)O[C@]2(F)CC[C@@H](NO)[C@H]12: 0.0
COC(=O)[C@@H]1N[C@@H](C(=O)O)O[C@]2(F)CC[C@H](NO)[C@@H]12: 2.6

## C14H15N5O2 (±0.9 kcal/mol)

O=C(C1CCC1)N(c1cnncn1)[C@@H](O)c1cccnc1: 0.0
CCn1ccc([C@@H](C#N)c2ncnc(OC)c2/C=N/O)c1: 10.5
CCc1cc(Oc2cncn2C#CC=O)c(N)cc1NN: 45.2
Cc1c(CC[C@@H](/C=N\O)n2cnnc2)ccc2ncoc12: 7.2